# Conformers of C1CC[C@H]2N[C@H]3CCCC[C@@H]3[C@@H]2C1 (computed, isolated molecules, atoms numbered as in the SMILES, hydrogens last, ±0.1 kcal/mol)

conformer	shape	relative energy (kcal/mol)
1	N5 on C4 equatorial; C11 on C12 equatorial; N5 on C6 equatorial; C12 on C11 equatorial	0.00
2	differs in other angles	4.07
3	differs in other angles	7.94